A relaxed molecule: calculated positions (Å); atoms in the order of the SMILES, hydrogens last

COC(=O)C=C=CC=O

Positions:
C1 -2.253 1.537 -0.431
O2 -1.016 0.833 -0.264
C3 -0.189 1.387 0.630
O4 -0.435 2.384 1.259
C5 1.082 0.636 0.774
C6 1.379 -0.419 0.059
C7 1.658 -1.504 -0.619
C8 1.263 -2.829 -0.097
O9 1.499 -3.860 -0.680
H10 -2.067 2.542 -0.798
H11 -2.784 1.594 0.516
H12 -2.817 0.960 -1.155
H13 1.772 1.027 1.508
H14 2.173 -1.469 -1.570
H15 0.734 -2.818 0.868